Proton affinities of C=Cc1cc(F)on1, calculated (gas phase, 298.15 K, from a machine-learned potential, ±0.02 eV):

| ion formed | atom | proton affinity (eV) |
| --- | --- | --- |
| C=Cc1cc(F)o[nH+]1 | N | 8.784 |